Calculated conformers (isolated molecules, atoms numbered as in the SMILES, hydrogens last, from a machine-learned potential, ±0.1 kcal/mol)

**CC(=O)c1ccc(S(=O)(=O)Nc2cnnnc2)c2[nH]cnc12**

conformer: shape | ΔE (kcal/mol)
1: C1-C2-C4-C5 174°; C6-C7-S8-O9 162°; C7-S8-N11-C12 -60°; S8-N11-C12-C13 112°; hydrogen bond N19-H···O9 2.24 Å | 0.00
2: C1-C2-C4-C5 175°; C6-C7-S8-O9 -29°; C7-S8-N11-C12 59°; S8-N11-C12-C13 66°; hydrogen bond N19-H···O10 2.22 Å | 0.02
3: C1-C2-C4-C5 -172°; C6-C7-S8-O9 179°; C7-S8-N11-C12 54°; S8-N11-C12-C13 22°; hydrogen bond N19-H···O9 2.15 Å | 0.58
4: C1-C2-C4-C5 -179°; C6-C7-S8-O9 28°; C7-S8-N11-C12 62°; S8-N11-C12-C13 -143°; hydrogen bond N19-H···O10 2.19 Å | 0.68
5: C1-C2-C4-C5 -179°; C6-C7-S8-O9 166°; C7-S8-N11-C12 65°; S8-N11-C12-C13 -132°; hydrogen bond N19-H···O9 2.17 Å | 0.72

**C=CC/C=C(/C1CCC1)C1CC1**

1: C1-C2-C3-C4 -10°; C2-C3-C4-C5 110°; C4-C5-C6-C7 -120°; C4-C5-C10-C11 -117° | 0.00
2: C1-C2-C3-C4 -9°; C2-C3-C4-C5 109°; C4-C5-C6-C7 4°; C4-C5-C10-C11 -115° | 0.44
3: C1-C2-C3-C4 -117°; C2-C3-C4-C5 -116°; C4-C5-C6-C7 119°; C4-C5-C10-C11 123° | 0.61
4: C1-C2-C3-C4 117°; C2-C3-C4-C5 117°; C4-C5-C6-C7 -5°; C4-C5-C10-C11 122° | 1.38
5: C1-C2-C3-C4 -122°; C2-C3-C4-C5 118°; C4-C5-C6-C7 -114°; C4-C5-C10-C11 52° | 1.78

**C=CC/C=C(\C1CCC1)C1CC1**

1: C1-C2-C3-C4 -10°; C2-C3-C4-C5 96°; C4-C5-C6-C7 101°; C4-C5-C10-C11 -97° | 0.00
2: C1-C2-C3-C4 -9°; C2-C3-C4-C5 107°; C4-C5-C6-C7 176°; C4-C5-C10-C11 22° | 0.20
3: C1-C2-C3-C4 117°; C2-C3-C4-C5 106°; C4-C5-C6-C7 174°; C4-C5-C10-C11 93° | 0.22
4: C1-C2-C3-C4 117°; C2-C3-C4-C5 113°; C4-C5-C6-C7 87°; C4-C5-C10-C11 -23° | 0.37
5: C1-C2-C3-C4 -121°; C2-C3-C4-C5 115°; C4-C5-C6-C7 170°; C4-C5-C10-C11 95° | 0.58

**CC(C)[C@@H](Sc1nnc[nH]1)[C@@]1(N(C)O)C[C@@H](Cl)CS[C@@H]1F**

1: C1-C2-C4-S5 -55°; C2-C4-S5-C6 -125°; C4-S5-C6-N7 -12°; C2-C4-C11-N12 166°; C4-C11-N12-C13 168°; hydrogen bond O14-H···N7 1.88 Å | 0.00
2: C1-C2-C4-S5 -57°; C2-C4-S5-C6 -83°; C4-S5-C6-N7 113°; C2-C4-C11-N12 -43°; C4-C11-N12-C13 172°; C4 on C11 axial; N12 on C11 equatorial; Cl17 on C16 axial; F21 on C20 axial | 4.60
3: C1-C2-C4-S5 71°; C2-C4-S5-C6 -127°; C4-S5-C6-N7 110°; C2-C4-C11-N12 163°; C4-C11-N12-C13 168° | 5.94
4: C1-C2-C4-S5 69°; C2-C4-S5-C6 -128°; C4-S5-C6-N7 30°; C2-C4-C11-N12 165°; C4-C11-N12-C13 -75° | 6.32
5: C1-C2-C4-S5 170°; C2-C4-S5-C6 -84°; C4-S5-C6-N7 100°; C2-C4-C11-N12 -47°; C4-C11-N12-C13 178° | 6.66